**Computed bonds broken and formed (isolated molecules, 298.15 K, bond dissociation enthalpies in kJ/mol, from a machine-learned potential, ±3 kJ/mol)**

CCCNS(=O)(=O)c1cccc(O)c1 + ClCl (chlorine) -> O=S(=O)(NCCCCl)c1cccc(O)c1 + Cl (hydrogen chloride): ΔH -122.8 kJ/mol
  broken: C-H in CCCNS(=O)(=O)c1cccc(O)c1 425.3, Cl-Cl in ClCl (chlorine) 242.0
  formed: C-Cl in O=S(=O)(NCCCCl)c1cccc(O)c1 359.0, H-Cl in Cl (hydrogen chloride) 431.1